Cactus cut from potassium bromide, K21Br21, heated, 1.5 ps at each temperature, calculated

| temperature (K) | bonds left from before heating | pieces | outcome |
| --- | --- | --- | --- |
| 300 | 100% | 1 | bends but holds |
| 700 | 92% | 1 | bends but holds |
| 1100 | 76% | 1 | rearranges |
| 1600 | 68% | 1 | loses its order |
| 2200 | 52% | 1 | loses its order |

Chain link cut from magnesium oxide, Mg25O25, heated, 1.5 ps at each temperature

| temperature (K) | bonds left from before heating | pieces | outcome |
| --- | --- | --- | --- |
| 300 | 99% | 1 | bends but holds |
| 700 | 85% | 1 | bends but holds |
| 1100 | 76% | 1 | rearranges |
| 1600 | 69% | 1 | loses its order |
| 2200 | 69% | 1 | loses its order |

Relaxed (Å):
Mg (-4.50, -1.75, 1.49); Mg (-4.95, -2.18, -1.34); O (-5.36, -0.82, 0.00); Mg (-5.58, 1.08, -0.08); Mg (-0.95, -1.19, 0.84); O (-2.81, -1.06, 1.40); O (-3.31, -1.63, -1.92); Mg (-3.25, -0.30, -0.42); O (-3.80, 1.65, -0.43); Mg (-4.04, 3.52, -0.02); Mg (-0.26, -4.56, -0.36); O (-0.84, -2.79, -0.33); Mg (-1.35, -1.64, -1.87); O (-1.42, 0.09, -0.75); Mg (-1.77, 2.01, -0.61); O (-2.18, 3.92, -0.04); Mg (-2.07, 5.71, -0.70); Mg (-1.34, -7.41, -2.12); O (-0.20, -6.19, -1.38); Mg (1.19, -2.32, -0.60); O (0.54, -1.24, -2.30); Mg (0.46, 0.44, -1.06); O (0.12, 2.39, -0.73); Mg (-0.12, 4.12, 0.08); Mg (1.67, 6.04, -0.53); O (-0.26, 5.96, -0.62); Mg (1.71, -5.80, -1.65); O (1.61, -4.24, -0.43); Mg (2.40, -0.82, -2.54); O (0.96, -0.75, 0.59); Mg (2.13, 2.62, -0.47); O (1.71, 4.36, 0.57); O (3.33, 6.21, -1.26); Mg (4.33, 4.84, -0.58); O (3.37, -5.48, -2.30); Mg (3.55, -4.00, -1.16); O (3.13, -1.97, -1.13); O (2.35, 0.85, -1.47); Mg (2.73, 0.06, 0.51); O (2.81, 1.85, 1.27); Mg (3.00, 3.70, 1.86); O (4.58, 4.75, 1.39); O (5.27, -3.28, -0.35); O (4.43, -0.57, -2.73); Mg (4.99, -1.44, -0.89); Mg (4.24, 1.18, -1.68); O (4.79, 0.23, 0.01); O (4.25, 2.94, -0.94); Mg (4.74, 2.02, 0.80); O (4.99, 3.46, 2.10)

Cross cut from zinc sulfide, Zn10S10, heated, 1.5 ps at each temperature

| temperature (K) | bonds left from before heating | pieces | outcome |
| --- | --- | --- | --- |
| 300 | 100% | 1 | bends but holds |
| 700 | 93% | 1 | bends but holds |
| 1100 | 89% | 1 | bends but holds |
| 1600 | 68% | 1 | loses its order and draws into a ball |
| 2200 | 71% | 1 | rearranges |